# Geometry (calculated, gas phase, Å, at the energy minimum)

## COC(=O)CC(OC)(OC)Oc1ccccc1, C12H16O5

33
COC(=O)CC(OC)(OC)Oc1ccccc1 C12H16O5
C 2.193 -2.876 -3.170
O 2.156 -1.946 -2.082
C 1.630 -0.753 -2.394
O 1.264 -0.454 -3.502
C 1.557 0.152 -1.195
C 0.242 -0.044 -0.427
O 0.092 -1.317 0.091
C 1.071 -1.722 1.036
O -0.880 0.086 -1.221
C -1.019 1.331 -1.896
O 0.313 0.947 0.579
C -0.709 1.098 1.491
C -1.868 0.329 1.543
C -2.810 0.604 2.532
C -2.612 1.621 3.455
C -1.449 2.382 3.389
C -0.500 2.123 2.412
H 1.189 -3.049 -3.549
H 2.817 -2.492 -3.973
H 2.612 -3.787 -2.760
H 1.612 1.182 -1.532
H 2.386 -0.038 -0.519
H 2.021 -1.940 0.549
H 1.210 -0.967 1.810
H 0.686 -2.630 1.486
H -2.034 1.343 -2.279
H -0.883 2.166 -1.209
H -0.321 1.402 -2.729
H -2.034 -0.462 0.832
H -3.710 0.006 2.572
H -3.353 1.821 4.215
H -1.278 3.179 4.099
H 0.410 2.703 2.344

Rotational constants (GHz): 1.184, 0.257, 0.242

## COC(=O)CC(OC)(OC)[S@](C)=O, C7H14O5S

27
COC(=O)CC(OC)(OC)[S@](C)=O C7H14O5S
C 3.705 -0.267 -0.926
O 2.609 -0.405 -0.017
C 1.722 0.592 -0.066
O 1.846 1.563 -0.771
C 0.575 0.353 0.888
C -0.689 -0.142 0.184
O -1.645 0.820 -0.121
C -1.241 1.808 -1.072
O -0.268 -0.877 -0.915
C -1.288 -1.527 -1.670
S -1.633 -1.282 1.340
C -1.984 -0.070 2.617
O -0.633 -2.220 1.902
H 4.334 -1.132 -0.755
H 3.341 -0.253 -1.950
H 4.248 0.653 -0.728
H 0.869 -0.414 1.605
H 0.352 1.286 1.401
H -0.430 2.419 -0.682
H -0.910 1.342 -1.999
H -2.122 2.415 -1.255
H -2.124 -0.857 -1.861
H -1.644 -2.419 -1.155
H -0.822 -1.814 -2.607
H -2.571 -0.592 3.369
H -2.550 0.752 2.188
H -1.048 0.270 3.054

Rotational constants (GHz): 0.992, 0.516, 0.462

## COC(Br)(CB(O)O)OC, C4H10BBrO4

20
COC(Br)(CB(O)O)OC C4H10BBrO4
C -1.756 1.626 0.933
O -0.504 1.233 0.365
C -0.356 -0.065 0.070
Br -0.103 -1.101 1.955
C 0.932 -0.292 -0.677
B 2.186 0.522 -0.135
O 2.966 1.116 -1.081
O 2.552 0.615 1.165
O -1.494 -0.570 -0.458
C -1.456 -1.915 -0.924
H -1.626 2.663 1.221
H -2.554 1.530 0.202
H -1.969 1.012 1.806
H 1.169 -1.355 -0.683
H 0.743 0.012 -1.711
H 3.725 1.548 -0.683
H 1.942 0.159 1.757
H -0.781 -2.012 -1.773
H -1.148 -2.580 -0.119
H -2.469 -2.145 -1.231

Rotational constants (GHz): 1.098, 0.721, 0.621

## COC(Br)(CF)OC, C4H8BrFO2

16
COC(Br)(CF)OC C4H8BrFO2
C -0.353 1.965 -0.365
O 0.448 0.810 -0.138
C -0.205 -0.354 0.097
Br -1.143 -0.229 1.949
C -1.369 -0.684 -0.819
F -0.934 -0.630 -2.128
O 0.651 -1.389 0.118
C 1.874 -1.179 0.827
H -0.889 1.881 -1.309
H -1.050 2.109 0.460
H 0.340 2.798 -0.413
H -1.707 -1.691 -0.593
H -2.179 0.027 -0.691
H 1.658 -0.834 1.838
H 2.497 -0.455 0.310
H 2.360 -2.146 0.857

Rotational constants (GHz): 1.652, 1.059, 0.935

## COC(Br)(CO)OC, C4H9BrO3

17
COC(Br)(CO)OC C4H9BrO3
C -0.674 -2.207 -0.619
O 0.178 -1.114 -0.964
C 0.372 -0.180 -0.002
Br 1.629 -0.956 1.439
C 1.173 0.962 -0.608
O 0.394 1.673 -1.542
O -0.812 0.138 0.583
C -0.809 1.269 1.449
H -1.699 -1.871 -0.491
H -0.602 -2.903 -1.447
H -0.317 -2.676 0.298
H 2.069 0.527 -1.051
H 1.472 1.662 0.165
H 0.111 1.051 -2.217
H -0.033 1.163 2.207
H -0.667 2.184 0.877
H -1.784 1.279 1.923

Rotational constants (GHz): 1.671, 1.074, 0.950

## COC(Br)(C[SiH3])OC, C4H11BrO2Si

19
COC(Br)(C[SiH3])OC C4H11BrO2Si
C -1.275 1.683 -0.397
O 0.011 1.130 -0.155
C 0.232 -0.153 -0.572
Br 0.150 -0.146 -2.662
C -0.764 -1.191 -0.119
Si -0.904 -1.313 1.759
O 1.474 -0.542 -0.210
C 2.527 0.393 -0.450
H -2.041 1.171 0.185
H -1.513 1.632 -1.459
H -1.213 2.718 -0.079
H -1.741 -0.986 -0.552
H -0.439 -2.152 -0.516
H -1.909 -2.351 2.060
H 0.383 -1.684 2.369
H -1.365 -0.029 2.322
H 2.508 0.711 -1.491
H 3.444 -0.146 -0.240
H 2.434 1.254 0.205

Rotational constants (GHz): 1.595, 0.744, 0.694